# Conformers, computed (gas phase, atoms numbered as in the SMILES, hydrogens last, from a machine-learned potential, ±0.4 kJ/mol)

## CC(C)c1nnoc1OCP(C)C

conformer: shape | energy above the lowest (kJ/mol)
1: C1-C2-C4-N5 -64°; O7-C8-O9-C10 -12°; C8-O9-C10-P11 -92°; O9-C10-P11-C12 52° | 0.0
2: C1-C2-C4-N5 -61°; O7-C8-O9-C10 -4°; C8-O9-C10-P11 -179°; O9-C10-P11-C12 50° | 1.0
3: C1-C2-C4-N5 118°; O7-C8-O9-C10 -10°; C8-O9-C10-P11 -93°; O9-C10-P11-C12 51° | 1.2
4: C1-C2-C4-N5 -96°; O7-C8-O9-C10 -14°; C8-O9-C10-P11 -91°; O9-C10-P11-C12 -50° | 1.6
5: C1-C2-C4-N5 -92°; O7-C8-O9-C10 -7°; C8-O9-C10-P11 -178°; O9-C10-P11-C12 -51° | 2.6

## CC(C)c1nnon1

1: C1-C2-C4-N5 -61° | 0.0
2: C1-C2-C4-N5 -119° | 3.9

## CC(C)c1nnsc1S

1: C1-C2-C4-N5 -62°; S7-C8-S9-H17 0° | 0.0
2: C1-C2-C4-N5 -53°; S7-C8-S9-H17 -107° | 1.2
3: C1-C2-C4-N5 117°; S7-C8-S9-H17 1° | 4.6
4: C1-C2-C4-N5 116°; S7-C8-S9-H17 179° | 10.0

## CC(C)c1noc(Oc2ccncn2)n1

1: C1-C2-C4-N5 -119°; O6-C7-O8-C9 79°; C7-O8-C9-C10 -176° | 0.0
2: C1-C2-C4-N5 -122°; O6-C7-O8-C9 -127°; C7-O8-C9-C10 -158° | 1.1
3: C1-C2-C4-N5 2°; O6-C7-O8-C9 -93°; C7-O8-C9-C10 -176° | 1.6
4: C1-C2-C4-N5 -115°; O6-C7-O8-C9 -170°; C7-O8-C9-C10 24° | 2.2
5: C1-C2-C4-N5 5°; O6-C7-O8-C9 -176°; C7-O8-C9-C10 9° | 3.1

## CC(C)c1noc2c1OC[C@]2(C#N)S(=O)(=O)N[C@]1(CN)CCN1

1: C1-C2-C4-N5 -121°; C10-C11-S14-O15 -176°; C11-S14-N17-C18 -125°; S14-N17-C18-C19 82°; N17-C18-C19-N20 69° | 0.0
2: C1-C2-C4-N5 -116°; C10-C11-S14-O15 -180°; C11-S14-N17-C18 -129°; S14-N17-C18-C19 -174°; N17-C18-C19-N20 57°; hydrogen bond N17-H···N20 2.15 Å | 5.9
3: C1-C2-C4-N5 -4°; C10-C11-S14-O15 -140°; C11-S14-N17-C18 -83°; S14-N17-C18-C19 -92°; N17-C18-C19-N20 -55° | 7.0
4: C1-C2-C4-N5 -116°; C10-C11-S14-O15 52°; C11-S14-N17-C18 131°; S14-N17-C18-C19 75°; N17-C18-C19-N20 59° | 9.2
5: C1-C2-C4-N5 -119°; C10-C11-S14-O15 180°; C11-S14-N17-C18 119°; S14-N17-C18-C19 79°; N17-C18-C19-N20 56° | 13.3

## CC(C)c1noc2c1OC[C@]2(C#N)S(=O)(=O)N[C@@]1(CN)CCN1

1: C1-C2-C4-N5 1°; C10-C11-S14-O15 -17°; C11-S14-N17-C18 -65°; S14-N17-C18-C19 167°; N17-C18-C19-N20 -47°; hydrogen bond N17-H···N20 2.12 Å | 0.0
2: C1-C2-C4-N5 -115°; C10-C11-S14-O15 102°; C11-S14-N17-C18 -71°; S14-N17-C18-C19 164°; N17-C18-C19-N20 49° | 1.6
3: C1-C2-C4-N5 -118°; C10-C11-S14-O15 -22°; C11-S14-N17-C18 -70°; S14-N17-C18-C19 165°; N17-C18-C19-N20 -83° | 8.4
4: C1-C2-C4-N5 124°; C10-C11-S14-O15 -42°; C11-S14-N17-C18 106°; S14-N17-C18-C19 87°; N17-C18-C19-N20 54° | 9.1
5: C1-C2-C4-N5 -2°; C10-C11-S14-O15 179°; C11-S14-N17-C18 121°; S14-N17-C18-C19 73°; N17-C18-C19-N20 54° | 18.6